## Conformers, computed (isolated molecules, atoms numbered as in the SMILES, hydrogens last, ±0.1 kcal/mol)

### COC(=O)[C@@H]1C[C@H](C=O)OC[C@H]1CO

| conformer | shape | relative energy (kcal/mol) |
| --- | --- | --- |
| 1 | C1-O2-C3-O4 0°; O2-C3-C5-C6 28°; C6-C7-C8-O9 46°; C11-C12-C13-O14 75°; C12-C13-O14-H28 81°; C3 on C5 equatorial; C8 on C7 equatorial; C13 on C12 equatorial; hydrogen bond O14-H···O4 2.16 Å | 0.00 |
| 2 | C1-O2-C3-O4 -1°; O2-C3-C5-C6 -78°; C6-C7-C8-O9 46°; C11-C12-C13-O14 65°; C12-C13-O14-H28 176°; C3 on C5 equatorial; C8 on C7 equatorial; C13 on C12 equatorial | 0.92 |
| 3 | C1-O2-C3-O4 -2°; O2-C3-C5-C6 40°; C6-C7-C8-O9 52°; C11-C12-C13-O14 -166°; C12-C13-O14-H28 -81°; C3 on C5 equatorial; C8 on C7 equatorial; C13 on C12 equatorial; hydrogen bond O14-H···O4 2.09 Å | 1.14 |

### CC(C)[C@@H]1N[C@@H]1[S@](C)=O

| conformer | shape | relative energy (kcal/mol) |
| --- | --- | --- |
| 1 | C1-C2-C4-N5 -78°; N5-C6-S7-C8 94°; hydrogen bond N5-H···O9 2.20 Å | 0.00 |
| 2 | C1-C2-C4-N5 -74°; N5-C6-S7-C8 -166° | 2.40 |

### CC(C)[C@@H]1N[C@H]1[S@](C)=O

| conformer | shape | relative energy (kcal/mol) |
| --- | --- | --- |
| 1 | C1-C2-C4-N5 -81°; N5-C6-S7-C8 146° | 0.00 |
| 2 | C1-C2-C4-N5 164°; N5-C6-S7-C8 144° | 0.70 |
| 3 | C1-C2-C4-N5 45°; N5-C6-S7-C8 144° | 0.92 |
| 4 | C1-C2-C4-N5 157°; N5-C6-S7-C8 -86° | 2.19 |
| 5 | C1-C2-C4-N5 -78°; N5-C6-S7-C8 -78° | 2.42 |